Isomers of C9H14O, calculated (gas phase, 298.15 K, machine-learned potential, ±0.2 kcal/mol)

isomer,ΔH relative to the lowest isomer listed (kcal/mol)
C=C/C=C/[C@@H](CC)OC=C,0.0
C=C/C=C\[C@@H](CC)OC=C,0.8